# Enthalpies of isomers of C12H12BN5O3S, calculated (isolated molecules, 298.15 K, ±0.3 kcal/mol)

isomer                                    ΔH relative to the lowest isomer listed (kcal/mol)
C=Cn1nncc1CC(=C)/C(=C\c1nc(C=O)ns1)B(O)O  0.0
C=Cn1nncc1CC(=C)/C(=C/c1nc(C=O)ns1)B(O)O  0.0